Deprotonation enthalpies, computed (gas phase, 298.15 K, ±1.9 kJ/mol):

NCCC#CC[N+](=O)[O-]

ion formed	atom	deprotonation enthalpy (kJ/mol)
NCCC#C[CH-][N+](=O)[O-]	C	1419
[NH-]CCC#CC[N+](=O)[O-]	N	1618

CS(=O)CC1CO1

ion formed	atom	deprotonation enthalpy (kJ/mol)
[CH2-]S(=O)CC1CO1	C	1552